Computed positions (Å) and forces (kcal/mol/Å, ±0.2), distorted molecules. Atoms in the order of the SMILES, hydrogens last

O=[N+]([O-])/C=C/C=C/C=C/C1CC1

Energy above the relaxed shape: 264.4 kcal/mol

Positions:
O1 -0.711 -6.230 1.404
N2 -0.322 -4.868 1.845
O3 -0.114 -4.773 2.891
C4 -0.517 -4.189 0.824
C5 0.089 -2.848 1.224
C6 -0.239 -1.686 0.371
C7 0.224 -0.364 0.480
C8 0.233 0.760 -0.392
C9 0.685 2.101 0.103
C10 0.689 3.106 -0.771
C11 -0.806 4.064 -0.849
C12 -0.124 3.169 -2.180
H13 -0.800 -4.265 -0.156
H14 0.333 -2.630 2.108
H15 -0.372 -2.089 -0.903
H16 0.592 -0.185 1.599
H17 -0.089 0.388 -1.358
H18 1.048 2.086 0.868
H19 1.318 3.719 -0.818
H20 -0.623 5.042 -0.853
H21 -1.533 3.435 -0.404
H22 0.415 3.749 -2.945
H23 -0.526 2.187 -2.627

Forces:
O1 18.4 56.9 8.1
N2 -122.2 -330.7 -235.2
O3 91.1 80.4 342.0
C4 88.1 271.4 -17.9
C5 -135.4 -21.2 -224.4
C6 49.1 -35.8 -111.2
C7 10.0 -18.8 99.9
C8 18.6 31.0 52.9
C9 -194.3 -192.3 -350.9
C10 -275.6 -64.0 -113.1
C11 72.0 -169.9 -76.7
C12 8.8 -1.7 71.9
H13 -19.8 -34.3 -41.0
H14 52.0 23.8 161.2
H15 -5.8 31.4 87.0
H16 -15.2 -0.7 -51.7
H17 -0.8 30.1 -12.0
H18 162.7 2.3 355.5
H19 221.6 206.2 -2.5
H20 3.3 84.3 3.4
H21 -19.0 10.1 12.2
H22 -9.5 -1.2 14.4
H23 2.2 42.9 27.9

Bond to hydrogen, length, relaxed length, force on H away from its neighbour:
C4–H13 1.023 1.077 47.3
C5–H14 0.943 1.083 170.1
C6–H15 1.343 1.084 -91.4
C7–H16 1.191 1.084 -53.4
C8–H17 1.084 1.084 0.6
C9–H18 0.847 1.086 390.8
C10–H19 0.880 1.083 302.3
C11–H20 0.995 1.080 83.5
C11–H21 1.059 1.080 12.2
C12–H22 1.101 1.079 -15.3
C12–H23 1.151 1.079 -48.2

C/N=C(\CC(=O)O)C[Si](C)(C)C

Energy above the relaxed shape: 95.0 kcal/mol

Positions:
C1 -1.543 -1.978 2.005
N2 -1.665 -0.859 1.202
C3 -0.939 -0.916 -0.002
C4 -0.025 -1.937 -0.437
C5 0.959 -2.294 0.461
O6 1.483 -1.345 1.339
O7 1.595 -3.464 0.261
C8 -1.105 0.345 -0.837
Si9 0.052 1.606 -0.609
C10 1.818 1.040 -1.292
C11 -0.516 3.116 -1.583
C12 0.346 1.920 1.203
H13 -2.534 -2.319 2.366
H14 -1.108 -3.008 1.458
H15 -0.932 -1.757 2.918
H16 0.459 -1.619 -1.385
H17 -0.584 -2.922 -0.672
H18 2.373 -3.398 0.964
H19 -2.280 0.721 -0.585
H20 -1.149 0.069 -1.826
H21 1.643 0.560 -2.271
H22 2.230 0.160 -0.698
H23 2.558 1.917 -1.336
H24 -0.477 2.892 -2.711
H25 0.381 3.824 -1.574
H26 -1.308 3.531 -1.112
H27 1.005 2.814 1.371
H28 -0.501 2.318 1.620
H29 0.701 1.157 1.808

Forces:
C1 15.4 -93.4 24.1
N2 64.3 6.4 -134.8
C3 -98.2 81.7 111.6
C4 -63.4 -54.4 -79.8
C5 162.3 100.7 148.0
O6 -63.3 -131.3 -101.6
O7 35.0 27.1 59.5
C8 -127.9 -52.8 56.5
Si9 101.2 50.6 8.9
C10 -9.7 -8.1 9.3
C11 121.0 -27.5 -55.5
C12 32.2 58.4 -36.2
H13 8.4 8.7 -2.5
H14 -17.1 56.3 32.4
H15 -6.5 -7.0 -18.6
H16 -3.8 -6.7 11.0
H17 12.7 32.8 -1.0
H18 -49.3 -6.7 -46.2
H19 75.3 -16.1 -13.0
H20 -1.5 -13.8 -60.4
H21 8.1 15.8 -2.3
H22 -7.7 33.0 -5.2
H23 -23.7 -34.3 -1.5
H24 -26.4 4.4 38.2
H25 -27.3 -12.5 11.9
H26 -65.2 35.5 14.2
H27 1.4 -19.3 -12.4
H28 -60.9 12.0 27.9
H29 14.4 -39.5 17.6

Bond to hydrogen, length, relaxed length, force on H away from its neighbour:
C1–H13 1.108 1.087 -11.0
C1–H14 1.245 1.095 -66.8
C1–H15 1.121 1.091 -20.1
C4–H16 1.111 1.091 -13.0
C4–H17 1.157 1.090 -33.9
O7–H18 1.051 0.965 -67.8
C8–H19 1.259 1.091 -77.7
C8–H20 1.028 1.094 61.9
C10–H21 1.104 1.092 -6.1
C10–H22 1.139 1.090 -31.0
C10–H23 1.148 1.091 -41.4
C11–H24 1.151 1.091 -39.2
C11–H25 1.143 1.091 -29.1
C11–H26 1.011 1.091 72.3
C12–H27 1.123 1.091 -16.4
C12–H28 1.025 1.090 66.4
C12–H29 1.036 1.090 44.3

C(=C\[C@H]1C[C@@H]1C1CC1)/[C@H]1CO1

Energy above the relaxed shape: 194.5 kcal/mol

Positions:
C1 1.850 -0.922 -1.098
C2 0.508 -0.346 -1.182
C3 0.031 0.884 -0.361
C4 -0.994 1.464 -0.923
C5 -1.502 0.706 0.018
C6 -1.888 1.352 1.399
C7 -0.842 2.128 2.157
C8 -1.215 0.678 2.706
C9 2.295 -2.033 -1.712
C10 1.937 -3.266 -1.304
O11 1.291 -2.606 -2.560
H12 2.496 -0.307 -0.235
H13 -0.035 -0.851 -1.790
H14 0.761 1.230 0.380
H15 -1.243 1.363 -1.994
H16 -1.096 2.690 -0.877
H17 -1.957 -0.259 -0.217
H18 -3.023 1.418 1.544
H19 -1.561 3.021 2.809
H20 -0.097 2.428 1.855
H21 -1.909 0.564 3.515
H22 -0.549 0.156 2.523
H23 3.193 -1.926 -2.153
H24 2.560 -4.098 -1.579
H25 1.077 -3.398 -0.614

Forces:
C1 -108.0 217.5 137.6
C2 194.1 41.8 119.2
C3 138.4 -169.9 47.2
C4 -100.4 300.2 -232.1
C5 -45.0 -79.0 166.1
C6 6.2 -67.3 -3.9
C7 -439.1 -73.1 201.0
C8 -242.1 263.7 -0.8
C9 -6.0 19.2 -57.2
C10 -82.2 -99.8 0.4
O11 29.3 -31.1 21.3
H12 -26.7 -44.5 -57.6
H13 -99.4 -60.9 -91.6
H14 -13.8 4.8 -12.2
H15 8.5 -14.4 10.0
H16 3.4 -64.0 11.5
H17 4.2 7.3 4.0
H18 44.5 16.6 -5.5
H19 64.5 -56.2 -41.8
H20 313.9 112.5 -126.4
H21 9.4 1.7 8.5
H22 245.9 -219.5 -62.1
H23 73.1 2.5 -37.6
H24 -1.7 -7.8 4.4
H25 28.8 -0.2 -2.4

Bond to hydrogen, length, relaxed length, force on H away from its neighbour:
C1–H12 1.241 1.085 -76.0
C2–H13 0.959 1.085 146.4
C3–H14 1.096 1.081 -15.9
C4–H15 1.104 1.079 -10.3
C4–H16 1.231 1.081 -63.6
C5–H17 1.092 1.083 -9.1
C6–H18 1.146 1.083 -43.8
C7–H19 1.319 1.080 -93.9
C7–H20 0.858 1.078 356.4
C8–H21 1.072 1.079 0.1
C8–H22 0.866 1.080 334.6
C9–H23 1.006 1.085 82.0
C10–H24 1.075 1.083 3.9
C10–H25 1.110 1.083 -23.8

C=CC[C@H](C=C)C[C@@H](C=C)c1ccco1

Energy above the relaxed shape: 14.9 kcal/mol

Positions:
C1 -0.209 1.042 3.930
C2 -0.444 -0.126 3.213
C3 0.561 -0.963 2.561
C4 0.238 -1.168 1.066
C5 1.250 -2.123 0.475
C6 0.979 -3.332 -0.023
C7 0.342 0.200 0.309
C8 -0.148 0.083 -1.167
C9 -1.539 -0.379 -1.268
C10 -1.924 -1.484 -1.882
C11 0.105 1.442 -1.819
C12 0.345 2.651 -1.359
C13 0.358 3.491 -2.535
C14 0.137 2.699 -3.598
O15 -0.084 1.391 -3.185
H16 -0.991 1.579 4.392
H17 0.812 1.415 3.942
H18 -1.463 -0.514 3.229
H19 0.648 -1.904 3.045
H20 1.568 -0.532 2.711
H21 -0.741 -1.617 0.962
H22 2.318 -1.797 0.485
H23 -0.048 -3.626 -0.107
H24 1.736 -3.930 -0.424
H25 1.319 0.593 0.372
H26 -0.410 0.874 0.851
H27 0.509 -0.659 -1.653
H28 -2.269 0.240 -0.811
H29 -1.149 -2.136 -2.384
H30 -2.953 -1.794 -1.988
H31 0.471 2.971 -0.326
H32 0.537 4.569 -2.549
H33 0.081 2.857 -4.647

Forces:
C1 15.6 -64.6 -51.7
C2 -16.1 55.9 57.2
C3 21.1 17.0 -17.6
C4 40.9 8.9 -10.5
C5 17.3 1.5 3.5
C6 -17.5 33.6 8.8
C7 -84.2 -20.1 16.3
C8 50.9 17.9 14.3
C9 -4.5 0.0 -3.4
C10 24.7 -31.4 -26.4
C11 -34.6 -90.3 -13.2
C12 6.8 46.7 5.8
C13 9.1 24.5 7.7
C14 -10.1 -21.3 6.2
O15 18.5 35.2 10.9
H16 -13.9 10.1 10.1
H17 -4.8 3.7 4.4
H18 2.2 2.5 -4.0
H19 -6.8 -25.8 9.5
H20 -6.9 2.9 -9.1
H21 -7.9 2.6 -1.1
H22 -20.1 -2.7 2.3
H23 -7.8 -9.8 0.4
H24 20.4 -20.9 -11.0
H25 24.9 10.8 1.9
H26 29.1 -11.2 -15.9
H27 -5.0 6.0 -1.3
H28 -15.3 13.6 9.6
H29 -22.9 17.5 14.2
H30 -0.3 1.9 3.9
H31 -0.2 -5.5 -10.3
H32 -1.6 -12.7 -2.3
H33 -1.0 3.6 -9.2

Bond to hydrogen, length, relaxed length, force on H away from its neighbour:
C1–H16 1.055 1.080 19.9
C1–H17 1.087 1.082 -3.2
C2–H18 1.090 1.086 -3.0
C3–H19 1.062 1.093 26.6
C3–H20 1.106 1.093 -6.4
C4–H21 1.082 1.094 6.2
C5–H22 1.117 1.087 -20.0
C6–H23 1.072 1.082 10.1
C6–H24 1.045 1.081 31.0
C7–H25 1.055 1.095 27.2
C7–H26 1.146 1.093 -33.2
C8–H27 1.104 1.094 -6.4
C9–H28 1.061 1.086 22.6
C10–H29 1.130 1.082 -32.1
C10–H30 1.080 1.081 -0.6
C12–H31 1.089 1.075 -11.4
C13–H32 1.093 1.075 -12.8
C14–H33 1.062 1.074 9.7

CS(=O)(=O)CSCC(=O)O

Energy above the relaxed shape: 46.4 kcal/mol

Positions:
C1 2.429 -0.640 -1.396
S2 1.301 0.668 -1.033
O3 1.405 1.658 -2.063
O4 1.484 1.045 0.341
C5 -0.309 -0.082 -1.194
S6 -0.641 -1.436 -0.065
C7 -0.883 -0.561 1.485
C8 -1.976 0.248 1.709
O9 -2.743 0.695 0.574
O10 -2.380 0.686 2.785
H11 2.287 -0.953 -2.427
H12 3.419 -0.212 -1.263
H13 2.266 -1.458 -0.701
H14 -1.027 0.727 -1.067
H15 -0.389 -0.469 -2.209
H16 -0.010 0.050 1.715
H17 -0.969 -1.324 2.256
H18 -3.136 1.286 2.741

Forces:
C1 -0.3 0.3 -0.5
S2 -1.1 -1.3 -1.4
O3 0.2 -0.3 0.1
O4 0.0 0.0 1.9
C5 0.4 0.7 -1.0
S6 -5.2 6.4 1.3
C7 67.6 -49.5 22.4
C8 -181.7 105.1 -260.1
O9 93.0 -54.1 125.6
O10 3.9 11.8 124.8
H11 0.1 0.1 0.4
H12 0.4 0.0 0.0
H13 0.2 0.0 0.2
H14 -2.5 -0.5 2.3
H15 0.1 -0.6 0.1
H16 8.8 -4.1 1.1
H17 13.7 -9.7 2.1
H18 2.4 -4.3 -19.3

Bond to hydrogen, length, relaxed length, force on H away from its neighbour:
C1–H11 1.087 1.087 -0.4
C1–H12 1.087 1.087 0.4
C1–H13 1.086 1.086 0.1
C5–H14 1.089 1.089 1.5
C5–H15 1.089 1.089 0.1
C7–H16 1.090 1.090 5.0
C7–H17 1.088 1.088 7.2
O10–H18 0.966 0.966 -3.7

C(=C/Oc1ccccc1)/C=C/C=C/[C@H]1CO1

Energy above the relaxed shape: 6.1 kcal/mol

Positions:
C1 -1.117 -0.941 0.909
C2 -0.169 -1.144 1.833
O3 0.926 -0.331 1.914
C4 2.072 -0.874 2.444
C5 2.935 0.005 3.088
C6 4.125 -0.474 3.617
C7 4.453 -1.823 3.510
C8 3.583 -2.689 2.859
C9 2.390 -2.221 2.315
C10 -1.048 0.068 -0.122
C11 -2.025 0.269 -1.028
C12 -1.956 1.275 -2.063
C13 -2.917 1.476 -2.977
C14 -2.820 2.491 -4.034
C15 -3.497 2.318 -5.322
O16 -3.989 3.132 -4.420
H17 -1.992 -1.574 0.957
H18 -0.238 -1.912 2.593
H19 2.659 1.047 3.166
H20 4.796 0.207 4.120
H21 5.378 -2.193 3.926
H22 3.834 -3.735 2.759
H23 1.728 -2.889 1.782
H24 -0.156 0.683 -0.155
H25 -2.919 -0.346 -0.993
H26 -1.065 1.894 -2.090
H27 -3.824 0.879 -2.964
H28 -1.938 3.121 -4.008
H29 -4.075 1.418 -5.492
H30 -3.091 2.797 -6.204

Forces:
C1 0.8 0.4 0.2
C2 -0.3 -0.3 0.0
O3 0.2 -0.1 0.2
C4 -0.2 -0.1 0.0
C5 -0.2 0.6 0.0
C6 0.6 -0.7 0.2
C7 -0.5 0.2 -0.2
C8 0.2 0.4 0.1
C9 -0.2 -0.5 -0.1
C10 0.2 -0.1 0.3
C11 -0.2 0.3 -0.8
C12 0.2 -0.5 0.7
C13 -1.9 1.2 -0.1
C14 28.5 -17.5 5.6
C15 30.7 -54.3 -63.0
O16 -64.1 78.9 66.3
H17 -0.4 -0.4 0.0
H18 0.1 0.3 -0.3
H19 0.0 -0.1 0.0
H20 -0.2 0.1 -0.1
H21 0.1 0.0 0.0
H22 0.0 -0.1 0.0
H23 0.2 0.3 0.2
H24 -0.2 -0.1 0.0
H25 0.2 0.1 0.0
H26 0.0 0.1 0.0
H27 0.2 -0.1 0.2
H28 -0.3 1.0 -0.2
H29 2.8 -5.2 -4.0
H30 3.9 -3.8 -5.0

Bond to hydrogen, length, relaxed length, force on H away from its neighbour:
C1–H17 1.081 1.081 0.6
C2–H18 1.083 1.083 -0.4
C5–H19 1.081 1.081 -0.1
C6–H20 1.080 1.080 -0.1
C7–H21 1.080 1.080 0.1
C8–H22 1.080 1.080 0.1
C9–H23 1.081 1.081 -0.4
C10–H24 1.084 1.084 -0.2
C11–H25 1.086 1.086 -0.2
C12–H26 1.085 1.085 0.1
C13–H27 1.086 1.086 -0.1
C14–H28 1.084 1.084 0.3
C15–H29 1.083 1.083 3.5
C15–H30 1.083 1.083 3.9